## Computed bonds broken and formed (isolated molecules, 298.15 K, bond dissociation enthalpies in kcal/mol, from a machine-learned potential, ±0.5 kcal/mol)

Clc1nc(Br)cs1 + methane, C -> Cc1nc(Br)cs1 + hydrogen chloride, Cl; broken C-Cl in Clc1nc(Br)cs1 93.3, C-H in methane, C 104.7; formed C-C in Cc1nc(Br)cs1 105.6, Cl-H in hydrogen chloride, Cl 103.0; ΔH 198.0 - 208.6 = -10.6 kcal/mol